Conformers (computed, gas phase, atoms numbered as in the SMILES, hydrogens last, ±0.4 kJ/mol)

O=C(Nc1ccc2n[nH]cc2n1)c1cccnc1

| conformer | shape | energy above the lowest (kJ/mol) |
| --- | --- | --- |
| 1 | O1-C2-N3-C4 0°; C2-N3-C4-C5 12°; O1-C2-C13-C14 23° | 0.00 |
| 2 | O1-C2-N3-C4 1°; C2-N3-C4-C5 6°; O1-C2-C13-C14 -153° | 2.72 |
| 3 | O1-C2-N3-C4 -163°; C2-N3-C4-C5 29°; O1-C2-C13-C14 35° | 20.09 |
| 4 | O1-C2-N3-C4 148°; C2-N3-C4-C5 168°; O1-C2-C13-C14 -30° | 20.89 |
| 5 | O1-C2-N3-C4 -164°; C2-N3-C4-C5 32°; O1-C2-C13-C14 -136° | 21.13 |

CP(C)[C@@]1(CNc2nc[nH]n2)CNCS[C@@H]2CN[C@@H]21

| conformer | shape | energy above the lowest (kJ/mol) |
| --- | --- | --- |
| 1 | C1-P2-C4-C5 -53°; P2-C4-C5-N6 -42°; C4-C5-N6-C7 157°; C5-N6-C7-N8 -32°; hydrogen bond N6-H···N18 2.20 Å | 0.00 |
| 2 | C1-P2-C4-C5 -82°; P2-C4-C5-N6 -65°; C4-C5-N6-C7 -172°; C5-N6-C7-N8 30°; hydrogen bond N13-H···N18 2.12 Å | 6.39 |
| 3 | C1-P2-C4-C5 -83°; P2-C4-C5-N6 -60°; C4-C5-N6-C7 -127°; C5-N6-C7-N8 -171°; hydrogen bond N13-H···N18 2.09 Å | 6.50 |
| 4 | C1-P2-C4-C5 -61°; P2-C4-C5-N6 77°; C4-C5-N6-C7 138°; C5-N6-C7-N8 -43°; hydrogen bond N13-H···N8 2.20 Å | 11.15 |
| 5 | C1-P2-C4-C5 -78°; P2-C4-C5-N6 59°; C4-C5-N6-C7 113°; C5-N6-C7-N8 162°; hydrogen bond N13-H···N11 2.10 Å | 12.74 |

CP(C)[C@@]1(CNc2nc[nH]n2)CNCS[C@H]2CN[C@@H]21

| conformer | shape | energy above the lowest (kJ/mol) |
| --- | --- | --- |
| 1 | C1-P2-C4-C5 67°; P2-C4-C5-N6 -172°; C4-C5-N6-C7 -150°; C5-N6-C7-N8 32°; hydrogen bond N6-H···N18 2.29 Å | 0.00 |
| 2 | C1-P2-C4-C5 -166°; P2-C4-C5-N6 -55°; C4-C5-N6-C7 163°; C5-N6-C7-N8 165°; hydrogen bond N6-H···N18 2.15 Å | 1.15 |
| 3 | C1-P2-C4-C5 37°; P2-C4-C5-N6 -74°; C4-C5-N6-C7 -162°; C5-N6-C7-N8 165°; hydrogen bond N6-H···N18 2.04 Å | 7.84 |
| 4 | C1-P2-C4-C5 -50°; P2-C4-C5-N6 -52°; C4-C5-N6-C7 -179°; C5-N6-C7-N8 165°; hydrogen bond N6-H···N18 2.10 Å | 7.91 |
| 5 | C1-P2-C4-C5 -174°; P2-C4-C5-N6 66°; C4-C5-N6-C7 173°; C5-N6-C7-N8 162° | 10.32 |

CP(C)[C@@]1(CNc2nc[nH]n2)CNCS[C@H]2CN[C@H]21

| conformer | shape | energy above the lowest (kJ/mol) |
| --- | --- | --- |
| 1 | C1-P2-C4-C5 85°; P2-C4-C5-N6 66°; C4-C5-N6-C7 143°; C5-N6-C7-N8 160° | 0.00 |
| 2 | C1-P2-C4-C5 86°; P2-C4-C5-N6 65°; C4-C5-N6-C7 146°; C5-N6-C7-N8 -36° | 0.22 |
| 3 | C1-P2-C4-C5 66°; P2-C4-C5-N6 -165°; C4-C5-N6-C7 95°; C5-N6-C7-N8 28° | 1.47 |
| 4 | C1-P2-C4-C5 -37°; P2-C4-C5-N6 79°; C4-C5-N6-C7 135°; C5-N6-C7-N8 158° | 8.09 |
| 5 | C1-P2-C4-C5 85°; P2-C4-C5-N6 -169°; C4-C5-N6-C7 -179°; C5-N6-C7-N8 166°; hydrogen bond N18-H···N13 2.21 Å | 8.57 |

CC(=O)Oc1nccs1

| conformer | shape | energy above the lowest (kJ/mol) |
| --- | --- | --- |
| 1 | C1-C2-O4-C5 -176°; C2-O4-C5-N6 88° | 0.00 |
| 2 | C1-C2-O4-C5 -13°; C2-O4-C5-N6 -56° | 9.99 |

C#CCCOCOCCCl

| conformer | shape | energy above the lowest (kJ/mol) |
| --- | --- | --- |
| 1 | C2-C3-C4-O5 -180°; C3-C4-O5-C6 -176°; C4-O5-C6-O7 -66°; O5-C6-O7-C8 -65°; C6-O7-C8-C9 -176° | 0.00 |
| 2 | C2-C3-C4-O5 67°; C3-C4-O5-C6 -166°; C4-O5-C6-O7 67°; O5-C6-O7-C8 64°; C6-O7-C8-C9 173° | 1.00 |
| 3 | C2-C3-C4-O5 179°; C3-C4-O5-C6 176°; C4-O5-C6-O7 67°; O5-C6-O7-C8 66°; C6-O7-C8-C9 170° | 1.30 |
| 4 | C2-C3-C4-O5 -175°; C3-C4-O5-C6 -92°; C4-O5-C6-O7 72°; O5-C6-O7-C8 68°; C6-O7-C8-C9 178° | 2.46 |
| 5 | C2-C3-C4-O5 -67°; C3-C4-O5-C6 175°; C4-O5-C6-O7 65°; O5-C6-O7-C8 65°; C6-O7-C8-C9 175° | 4.74 |